Effects of one substituent (computed, gas phase, 298.15 K, ±0.6 kcal/mol)

Bond dissociation enthalpy

substituent	molecule	product	bond dissociation enthalpy (kcal/mol)
acetamido	CC(=O)NNC(=O)NC1CO1	CC(=O)N[NH] + O=[C]NC1CO1	75.4
4-methoxyphenyl	COc1ccc(NC(=O)NC2CO2)cc1	COc1ccc([NH])cc1 + O=[C]NC1CO1	80.2
4-nitrophenyl	O=C(Nc1ccc([N+](=O)[O-])cc1)NC1CO1	O=[C]NC1CO1 + [NH]c1ccc([N+](=O)[O-])cc1	84.4
allyl	C=CCNC(=O)NC1CO1	C=CC[NH] + O=[C]NC1CO1	96.1
trifluoromethyl	O=C(NC1CO1)NC(F)(F)F	O=[C]NC1CO1 + [NH]C(F)(F)F	96.6
H	NC(=O)NC1CO1	[NH2] + O=[C]NC1CO1	98.3
carbamoyl	NC(=O)NC(=O)NC1CO1	[NH]C(N)=O + O=[C]NC1CO1	102.2
methoxycarbonyl	COC(=O)NC(=O)NC1CO1	COC([NH])=O + O=[C]NC1CO1	105.7

Deprotonation enthalpy

substituent	molecule	product	deprotonation enthalpy (kcal/mol)
methylsulfonyl	CS(=O)(=O)CNC(=O)NCCl	CS(=O)(=O)C[N-]C(=O)NCCl	333.6
carbamoyl	NC(=O)CNC(=O)NCCl	NC(=O)C[N-]C(=O)NCCl	338.6
hydroxymethyl	O=C(NCCl)NCCO	O=C([N-]CCO)NCCl	342.8
phenyl	O=C(NCCl)NCc1ccccc1	O=C([N-]Cc1ccccc1)NCCl	346.2
methoxycarbonyl	COC(=O)CNC(=O)NCCl	COC(=O)C[N-]C(=O)NCCl	346.6
methoxy	COCNC(=O)NCCl	COC[N-]C(=O)NCCl	346.6
benzyl	O=C(NCCl)NCCc1ccccc1	O=C([N-]CCc1ccccc1)NCCl	348.0
tert-butyl	CC(C)(C)CNC(=O)NCCl	CC(C)(C)C[N-]C(=O)NCCl	348.2
isopropyl	CC(C)CNC(=O)NCCl	CC(C)C[N-]C(=O)NCCl	349.2
dimethylamino	CN(C)CNC(=O)NCCl	CN(C)C[N-]C(=O)NCCl	350.6
ethyl	CCCNC(=O)NCCl	CCC[N-]C(=O)NCCl	350.7
cyclopropyl	O=C(NCCl)NCC1CC1	O=C([N-]CC1CC1)NCCl	350.8

Proton affinity

substituent	molecule	product	proton affinity (kcal/mol)
bromo	CC(=O)OC(Br)CC1CCC1	CC(=[OH+])OC(Br)CC1CCC1	195.0
H	CC(=O)OCCC1CCC1	CC(=[OH+])OCCC1CCC1	200.5
4-chlorophenyl	CC(=O)OC(CC1CCC1)c1ccc(Cl)cc1	CC(=[OH+])OC(CC1CCC1)c1ccc(Cl)cc1	203.1
dihydroxyboryl	CC(=O)OC(CC1CCC1)B(O)O	CC(=[OH+])OC(CC1CCC1)B(O)O	204.3
cyclopropyl	CC(=O)OC(CC1CCC1)C1CC1	CC(=[OH+])OC(CC1CCC1)C1CC1	205.0
tert-butyl	CC(=O)OC(CC1CCC1)C(C)(C)C	CC(=[OH+])OC(CC1CCC1)C(C)(C)C	205.3